Conformers, calculated (isolated molecules, atoms numbered as in the SMILES, hydrogens last, ±0.4 kJ/mol)

**NC1(C(=O)O[C@@H]2CC[C@@H](B(O)O)C2)CCC1**

conformer,shape,energy above the lowest (kJ/mol)
1,H17-N1-C2-C3 -62°; N1-C2-C3-O4 -6°; C2-C3-O5-C6 177°; C3-O5-C6-C7 -78°; C8-C9-B10-O11 162°,0.00
2,H17-N1-C2-C3 78°; N1-C2-C3-O4 15°; C2-C3-O5-C6 -173°; C3-O5-C6-C7 -170°; C8-C9-B10-O11 155°,0.30
3,H17-N1-C2-C3 72°; N1-C2-C3-O4 16°; C2-C3-O5-C6 -173°; C3-O5-C6-C7 -168°; C8-C9-B10-O11 -123°,1.20
4,H17-N1-C2-C3 55°; N1-C2-C3-O4 168°; C2-C3-O5-C6 -179°; C3-O5-C6-C7 -79°; C8-C9-B10-O11 67°,3.85
5,H17-N1-C2-C3 62°; N1-C2-C3-O4 4°; C2-C3-O5-C6 -178°; C3-O5-C6-C7 -167°; C8-C9-B10-O11 162°,3.97

**NC1(C(=O)O[C@@H]2CC[C@H](B(O)O)C2)CCC1**

conformer,shape,energy above the lowest (kJ/mol)
1,H17-N1-C2-C3 49°; N1-C2-C3-O4 -6°; C2-C3-O5-C6 179°; C3-O5-C6-C7 -74°; C8-C9-B10-O11 120°,0.00
2,H17-N1-C2-C3 56°; N1-C2-C3-O4 0°; C2-C3-O5-C6 180°; C3-O5-C6-C7 -82°; C8-C9-B10-O11 94°,6.65
3,H17-N1-C2-C3 60°; N1-C2-C3-O4 -172°; C2-C3-O5-C6 179°; C3-O5-C6-C7 -82°; C8-C9-B10-O11 94°,9.84
4,H17-N1-C2-C3 -57°; N1-C2-C3-O4 180°; C2-C3-O5-C6 179°; C3-O5-C6-C7 -81°; C8-C9-B10-O11 106°,10.29
5,H17-N1-C2-C3 37°; N1-C2-C3-O4 -24°; C2-C3-O5-C6 175°; C3-O5-C6-C7 -163°; C8-C9-B10-O11 134°,11.60

**N[C@@]1(C(=O)OCCSC2CNCNC2)CCC[C@@H](OC(F)(F)F)C1**

conformer,shape,energy above the lowest (kJ/mol)
1,H25-N1-C2-C3 -25°; N1-C2-C3-O4 13°; C2-C3-O5-C6 -173°; C3-O5-C6-C7 103°; O5-C6-C7-S8 -58°; N1 on C2 axial; C3 on C2 equatorial; O19 on C18 axial; S8 on C9 axial,0.00
2,H25-N1-C2-C3 -173°; N1-C2-C3-O4 33°; C2-C3-O5-C6 -177°; C3-O5-C6-C7 -80°; O5-C6-C7-S8 -179°; N1 on C2 axial; C3 on C2 equatorial; O19 on C18 axial; S8 on C9 axial; hydrogen bond N1-H···O19 2.26 Å,0.38
3,H25-N1-C2-C3 23°; N1-C2-C3-O4 -9°; C2-C3-O5-C6 -178°; C3-O5-C6-C7 76°; O5-C6-C7-S8 60°; N1 on C2 axial; C3 on C2 equatorial; O19 on C18 axial; S8 on C9 equatorial; hydrogen bond N1-H···O4 2.16 Å; hydrogen bond N1-H···O19 2.17 Å,6.35
4,H25-N1-C2-C3 -47°; N1-C2-C3-O4 -118°; C2-C3-O5-C6 -177°; C3-O5-C6-C7 79°; O5-C6-C7-S8 178°; N1 on C2 axial; C3 on C2 equatorial; O19 on C18 axial; S8 on C9 equatorial,6.86
5,H25-N1-C2-C3 -7°; N1-C2-C3-O4 10°; C2-C3-O5-C6 -176°; C3-O5-C6-C7 82°; O5-C6-C7-S8 172°; N1 on C2 axial; C3 on C2 equatorial; O19 on C18 axial; S8 on C9 equatorial; hydrogen bond N1-H···O4 2.15 Å,8.77

**N[C@@]1(C(F)(F)F)CC[C@@H]2CC[C@@]2(NCc2nc(C(=O)O)n[nH]2)O1**

conformer,shape,energy above the lowest (kJ/mol)
1,H24-N1-C2-C3 -59°; N1-C2-C3-F4 63°; C11-C12-N13-C14 81°; C12-N13-C14-C15 -160°; N13-C14-C15-N16 -160°; hydrogen bond O20-H···N16 2.08 Å,0.00
2,H24-N1-C2-C3 -59°; N1-C2-C3-F4 -57°; C11-C12-N13-C14 80°; C12-N13-C14-C15 -153°; N13-C14-C15-N16 -165°; hydrogen bond O20-H···N21 2.10 Å,5.11
3,H24-N1-C2-C3 -63°; N1-C2-C3-F4 -180°; C11-C12-N13-C14 88°; C12-N13-C14-C15 -46°; N13-C14-C15-N16 -93°,5.50
4,H24-N1-C2-C3 -58°; N1-C2-C3-F4 -178°; C11-C12-N13-C14 74°; C12-N13-C14-C15 -111°; N13-C14-C15-N16 170°,7.36
5,H24-N1-C2-C3 -59°; N1-C2-C3-F4 178°; C11-C12-N13-C14 61°; C12-N13-C14-C15 75°; N13-C14-C15-N16 138°; hydrogen bond N22-H···O23 1.99 Å,7.85

**N[C@@]1(C(F)(F)F)CC[C@H]2CC[C@@]2(NCc2nc(C(=O)O)n[nH]2)O1**

conformer,shape,energy above the lowest (kJ/mol)
1,H24-N1-C2-C3 50°; N1-C2-C3-F4 58°; C11-C12-N13-C14 -170°; C12-N13-C14-C15 -96°; N13-C14-C15-N16 -134°; hydrogen bond O20-H···N16 2.08 Å; hydrogen bond N22-H···O23 2.03 Å,0.00
2,H24-N1-C2-C3 -63°; N1-C2-C3-F4 -57°; C11-C12-N13-C14 -168°; C12-N13-C14-C15 100°; N13-C14-C15-N16 -158°,5.68
3,H24-N1-C2-C3 -62°; N1-C2-C3-F4 62°; C11-C12-N13-C14 -175°; C12-N13-C14-C15 159°; N13-C14-C15-N16 161°,6.26
4,H24-N1-C2-C3 -63°; N1-C2-C3-F4 62°; C11-C12-N13-C14 69°; C12-N13-C14-C15 -104°; N13-C14-C15-N16 162°,9.46
5,H24-N1-C2-C3 -68°; N1-C2-C3-F4 179°; C11-C12-N13-C14 72°; C12-N13-C14-C15 -134°; N13-C14-C15-N16 -175°; hydrogen bond O20-H···N21 2.10 Å,11.75

**N[C@@]1(C(F)(F)F)CC[C@H]2CC[C@]2(NCc2nc(C(=O)O)n[nH]2)O1**

conformer,shape,energy above the lowest (kJ/mol)
1,H24-N1-C2-C3 -62°; N1-C2-C3-F4 -57°; C11-C12-N13-C14 -71°; C12-N13-C14-C15 115°; N13-C14-C15-N16 -171°; N1 on C2 axial; C3 on C2 equatorial; C10 on C9 equatorial; C11 on C12 equatorial; N13 on C12 axial; hydrogen bond N13-H···N1 2.16 Å; hydrogen bond O20-H···N16 2.08 Å,0.00
2,H24-N1-C2-C3 -60°; N1-C2-C3-F4 -179°; C11-C12-N13-C14 -66°; C12-N13-C14-C15 -49°; N13-C14-C15-N16 -75°; N1 on C2 axial; C3 on C2 equatorial; C10 on C9 equatorial; C11 on C12 equatorial; N13 on C12 axial; hydrogen bond N1-H···N16 2.18 Å; hydrogen bond N13-H···N1 2.10 Å; hydrogen bond O20-H···N21 2.13 Å,0.66
3,H24-N1-C2-C3 -64°; N1-C2-C3-F4 -178°; C11-C12-N13-C14 -77°; C12-N13-C14-C15 162°; N13-C14-C15-N16 161°; N1 on C2 axial; C3 on C2 equatorial; C10 on C9 equatorial; C11 on C12 equatorial; N13 on C12 axial; hydrogen bond N13-H···N1 2.20 Å; hydrogen bond O20-H···N21 2.10 Å,4.15
4,H24-N1-C2-C3 -63°; N1-C2-C3-F4 62°; C11-C12-N13-C14 -76°; C12-N13-C14-C15 169°; N13-C14-C15-N16 157°; N1 on C2 axial; C3 on C2 equatorial; C10 on C9 equatorial; C11 on C12 equatorial; N13 on C12 axial; hydrogen bond N13-H···N1 2.21 Å,5.89
5,H24-N1-C2-C3 55°; N1-C2-C3-F4 -178°; C11-C12-N13-C14 -77°; C12-N13-C14-C15 159°; N13-C14-C15-N16 163°; N1 on C2 axial; C3 on C2 equatorial; C10 on C9 equatorial; C11 on C12 equatorial; N13 on C12 axial; hydrogen bond N13-H···N1 2.22 Å,6.42